Reaction energies, calculated (gas phase, 298.15 K, machine-learned potential, ±3 kJ/mol):

reaction: reaction enthalpy (kJ/mol)
O=C(O)N1CC1F + ClCl -> O=C(O)N1C(F)C1Cl + Cl: -106.8
COC(CC1CO1)OC + O -> COC(CC(O)CO)OC: -96.8
Cc1ncccc1C#N + C -> C#N + Cc1cccnc1C: 34.9
Oc1cc(F)[nH]n1 + ClCl -> Oc1n[nH]c(F)c1Cl + Cl: -95.4
C=C(C)CC(=O)Cl + Br -> CC(CBr)CC(=O)Cl: -68.1
OC(CF)C1CCC1 + ClCl -> OC(Cl)(CF)C1CCC1 + Cl: -143.5
C#CN1CC(N)CC1=O + ClCl -> C#CN1CC(N)(Cl)CC1=O + Cl: -142.6
FC(F)Nc1nnns1 + ClCl -> FC(F)(Cl)Nc1nnns1 + Cl: -111.4